## Geometry, calculated (gas phase, Å, at the energy minimum)

11
C4H5ClO
C 0.521 0.514 -0.383
H 1.624 0.695 -2.163
O -1.285 -2.152 0.895
Cl 0.029 2.414 -2.226
C -0.014 -0.161 0.461
H -0.001 -1.329 2.205
C -0.708 -0.985 1.453
C 1.178 1.319 -1.395
H 1.946 1.948 -0.955
H -1.828 -1.886 0.151
H -1.461 -0.376 1.957

Structure: OCC#CCCl

15
C5H8O2
C 0.425 -2.623 0.717
H -0.464 1.168 1.030
H 0.174 -3.387 1.438
H -0.886 -0.217 -0.995
C -0.306 -1.516 0.595
H -1.169 -1.377 1.237
O 0.633 1.937 -0.547
H 0.816 -0.696 -1.026
C 0.346 0.863 0.369
H 1.290 -2.794 0.090
C -0.011 -0.414 -0.374
O -1.578 2.355 -0.755
C -0.431 2.587 -1.023
H 1.259 0.736 0.943
H -0.099 3.379 -1.700

Structure: C=CCCOC=O

27
C9H17N
H 0.293 -1.444 -0.840
H -3.546 2.657 -2.053
H 2.816 -1.513 -0.520
H -1.111 0.906 0.588
H 0.478 0.901 2.176
H -1.907 2.411 -1.234
C 1.192 -1.651 1.696
C 1.410 -0.463 0.762
H -1.903 -1.072 -1.624
H 2.919 0.251 -0.612
N 0.149 0.710 -1.127
C -2.185 -0.335 -0.865
H -0.060 0.450 -2.085
H 1.237 -2.595 1.151
H 0.218 -1.586 2.185
H 2.237 0.878 2.228
H -2.738 -0.892 -0.103
C -2.835 1.987 -1.593
H 3.573 -0.605 0.793
H -4.037 0.304 -1.870
H 1.408 1.697 0.896
C 0.335 -0.497 -0.307
C -0.942 0.243 -0.252
C -3.098 0.685 -1.484
C 1.376 0.835 1.561
C 2.763 -0.591 0.063
H 1.959 -1.673 2.471

Structure: C=CC[C@@H]1N[C@H]1C(C)(C)C

21
C6H13NO
C -0.678 -0.899 -0.548
H 0.579 -0.265 -3.042
H 1.167 1.310 1.324
H -1.237 1.212 1.907
H -0.418 1.216 -0.570
C -1.462 -0.897 1.652
C 0.602 0.395 1.130
H 2.073 0.653 -3.101
H 0.545 1.475 -2.728
H -0.900 -1.816 1.863
H 1.267 -0.450 1.333
H -0.337 0.250 3.077
C 0.196 0.332 -0.334
H -0.077 -1.794 -0.344
O -1.823 -0.871 0.283
N 1.379 0.258 -1.176
H 2.068 0.907 -0.819
H -1.048 -0.955 -1.570
C 1.124 0.555 -2.578
C -0.627 0.315 2.027
H -2.394 -0.928 2.213

Structure: CN[C@@H]1CCCOC1

21
C5H12N2O2
C 0.291 -0.994 2.002
H -1.410 -0.236 -1.713
H -1.778 1.084 -2.619
H -1.655 -0.974 1.054
H 0.316 0.076 2.208
N 0.140 2.581 -1.992
H 1.103 2.888 -1.995
H 2.137 -0.903 0.879
C -1.145 -1.480 1.873
C 0.081 1.151 -1.837
H -1.704 -1.285 2.786
H -1.179 -2.553 1.680
H 0.784 -1.491 2.840
C 1.120 -1.274 0.766
H 1.139 -2.338 0.540
H 0.623 0.704 -2.681
O 0.538 -0.675 -0.410
O 1.451 1.305 0.157
C 0.768 0.635 -0.574
H -0.300 3.012 -1.187
N -1.320 0.769 -1.775

Structure: CCCOC(=O)C(N)N

27
C10H14O2S
C -1.215 -2.516 0.119
H -4.174 1.618 0.293
H -0.145 -0.422 -1.543
C -2.301 0.810 0.823
H 2.836 2.711 -0.477
C 2.813 0.649 -1.011
H 0.805 0.123 1.282
C 2.434 1.772 -0.095
S 0.498 -2.213 -0.186
C 1.988 -0.349 -1.327
C -1.120 0.643 0.637
H 3.803 0.661 -1.448
C 0.315 0.502 0.381
H -1.779 -2.322 -0.788
O 1.198 -2.320 1.062
O 0.880 -3.042 -1.295
C 0.606 -0.498 -0.751
C 0.924 1.870 0.044
H -4.247 0.035 1.065
H -1.261 -3.572 0.377
H -3.898 1.469 2.028
H 0.487 2.228 -0.891
H 2.894 1.617 0.885
H -1.559 -1.897 0.940
H 0.647 2.577 0.825
C -3.730 0.993 1.064
H 2.302 -1.125 -2.012

Structure: CC#C[C@@H]1CCC=C[C@H]1S(C)(=O)=O